Computed proton affinities (gas phase, 298.15 K, from a machine-learned potential, ±2 kJ/mol)

**N#CCOC(=O)NCC=O**

ion formed	atom	proton affinity (kJ/mol)
N#CCOC(=[OH+])NCC=O	O	831

**O=C(O)C1CCNN1**

ion formed	atom	proton affinity (kJ/mol)
O=C(O)C1CC[NH2+]N1	N	923
O=C(O)C1CCN[NH2+]1	N	912

**N#CCC(=O)CC(O)CC#N**

ion formed	atom	proton affinity (kJ/mol)
N#CCC(=O)CC(O)CC#[NH+]	N	801
N#CCC(=[OH+])CC(O)CC#N	O	791
N#CCC(O)CC(=O)CC#[NH+]	N	790

**c1cc2ocnc2cn1**

ion formed	atom	proton affinity (kJ/mol)
c1cc2ocnc2c[nH+]1	N	927
c1cc2oc[nH+]c2cn1	N	858

**CC(C)c1csc(S(C)(=O)=O)n1**

ion formed	atom	proton affinity (kJ/mol)
CC(C)c1csc(S(C)(=O)=O)[nH+]1	N	898
CC(C)c1csc(S(C)(=O)=[OH+])n1	O	824